Electron affinities of radicals, calculated (isolated molecules, 298.15 K, machine-learned potential, ±0.02 eV)

| radical | anion | electron affinity (eV) |
| --- | --- | --- |
| O=C([S])C(=O)[N+](=O)[O-] | O=C([S-])C(=O)[N+](=O)[O-] | 4.138 |